## Computed bond dissociation enthalpy by substituent (gas phase, 298.15 K, from a machine-learned potential, ±0.5 kcal/mol)

substituent,molecule,product,bond dissociation enthalpy (kcal/mol)
dimethylamino,CN(C)c1cccnc1P(=O)(O)O,CN(C)c1[c]ccnc1P(=O)(O)O + [H],111.9
vinyl,C=Cc1cccnc1P(=O)(O)O,C=Cc1[c]ccnc1P(=O)(O)O + [H],112.3
ethyl,CCc1cccnc1P(=O)(O)O,CCc1[c]ccnc1P(=O)(O)O + [H],112.4
H,O=P(O)(O)c1ccccn1 (2-phosphonopyridine),O=P(O)(O)c1c[c]ccn1 + [H],112.5
mercapto,O=P(O)(O)c1ncccc1S,O=P(O)(O)c1ncc[c]c1S + [H],113.2
hydroxy,O=P(O)(O)c1ncccc1O,O=P(O)(O)c1ncc[c]c1O + [H],114.5
methylsulfonyl,CS(=O)(=O)c1cccnc1P(=O)(O)O,CS(=O)(=O)c1[c]ccnc1P(=O)(O)O + [H],114.9
fluoro,O=P(O)(O)c1ncccc1F,O=P(O)(O)c1ncc[c]c1F + [H],115.2

substituent,molecule,product,bond dissociation enthalpy (kcal/mol)
aminomethyl,CC(CCCN)C(N)=O,[CH3] + NCCC[CH]C(N)=O,81.7
hydroxymethyl,CC(CCCO)C(N)=O,[CH3] + NC(=O)[CH]CCCO,81.9
cyclopropyl,CC(CCC1CC1)C(N)=O,[CH3] + NC(=O)[CH]CCC1CC1,83.4
methyl,CCCC(C)C(N)=O,CCC[CH]C(N)=O + [CH3],83.6
isopropyl,CC(C)CCC(C)C(N)=O,CC(C)CC[CH]C(N)=O + [CH3],83.6
tert-butyl,CC(CCC(C)(C)C)C(N)=O,[CH3] + CC(C)(C)CC[CH]C(N)=O,83.6
ethyl,CCCCC(C)C(N)=O,CCCC[CH]C(N)=O + [CH3],83.6
benzyl,CC(CCCc1ccccc1)C(N)=O,[CH3] + NC(=O)[CH]CCCc1ccccc1,83.7
H,CCC(C)C(N)=O,CC[CH]C(N)=O + [CH3],83.8
formyl,CC(CCC=O)C(N)=O,[CH3] + NC(=O)[CH]CCC=O,83.8
trifluoromethyl,CC(CCC(F)(F)F)C(N)=O,[CH3] + NC(=O)[CH]CCC(F)(F)F,84.2
fluoro,CC(CCF)C(N)=O,[CH3] + NC(=O)[CH]CCF,84.4
acetyl,CC(=O)CCC(C)C(N)=O,CC(=O)CC[CH]C(N)=O + [CH3],84.5
mercapto,CC(CCS)C(N)=O,[CH3] + NC(=O)[CH]CCS,84.8
carboxy,CC(CCC(=O)O)C(N)=O,[CH3] + NC(=O)[CH]CCC(=O)O,84.8
cyano,CC(CCC#N)C(N)=O,[CH3] + N#CCC[CH]C(N)=O,85.0
methylsulfonyl,CC(CCS(C)(=O)=O)C(N)=O,[CH3] + CS(=O)(=O)CC[CH]C(N)=O,85.2
methoxycarbonyl,COC(=O)CCC(C)C(N)=O,COC(=O)CC[CH]C(N)=O + [CH3],85.2
amino,CC(CCN)C(N)=O,[CH3] + NCC[CH]C(N)=O,85.4
nitro,CC(CC[N+](=O)[O-])C(N)=O,[CH3] + NC(=O)[CH]CC[N+](=O)[O-],85.5

substituent,molecule,product,bond dissociation enthalpy (kcal/mol)
4-aminophenyl,CCC(N)(C#N)c1ccc(N)cc1,CCC([NH])(C#N)c1ccc(N)cc1 + [H],102.7
H,CCC(N)C#N,CCC([NH])C#N + [H],102.7
4-methylphenyl,CCC(N)(C#N)c1ccc(C)cc1,CCC([NH])(C#N)c1ccc(C)cc1 + [H],103.0
benzyl,CCC(N)(C#N)Cc1ccccc1,CCC([NH])(C#N)Cc1ccccc1 + [H],103.1
isopropenyl,C=C(C)C(N)(C#N)CC,C=C(C)C([NH])(C#N)CC + [H],103.2
4-fluorophenyl,CCC(N)(C#N)c1ccc(F)cc1,CCC([NH])(C#N)c1ccc(F)cc1 + [H],103.3
ethynyl,C#CC(N)(C#N)CC,C#CC([NH])(C#N)CC + [H],103.7